**Electron affinities of radicals, computed (gas phase, 298.15 K, from a machine-learned potential, ±2 kJ/mol)**

| radical | anion | electron affinity (kJ/mol) |
| --- | --- | --- |
| [CH2]C(=O)NC(C)=CCN | [CH2-]C(=O)NC(C)=CCN | 168.3 |
| [CH2]C(=O)NC=C(C)P(C)C | [CH2-]C(=O)NC=C(C)P(C)C | 188.2 |
| [CH2]C(=O)CC=C(C)[SiH3] | [CH2-]C(=O)CC=C(C)[SiH3] | 201.7 |
| CC(=O)[CH]C=C(C)c1ccc(Cl)cc1 | CC(=O)[CH-]C=C(C)c1ccc(Cl)cc1 | 206.0 |
| CC(=O)[CH]C=C(C)[SiH3] | CC(=O)[CH-]C=C(C)[SiH3] | 207.0 |
| [CH2]C(=O)OC(C)=CCc1ccccc1 | [CH2-]C(=O)OC(C)=CCc1ccccc1 | 210.9 |
| [CH2]C(=O)CC=C(C)c1ccc(Cl)cc1 | [CH2-]C(=O)CC=C(C)c1ccc(Cl)cc1 | 217.5 |
| [CH2]C(=O)OC=C(C)c1cccs1 | [CH2-]C(=O)OC=C(C)c1cccs1 | 226.4 |
| [CH2]C(=O)OC=C(C)c1ccc(Cl)cc1 | [CH2-]C(=O)OC=C(C)c1ccc(Cl)cc1 | 236.2 |
| CC(=O)[N]C(C)=CCN | CC(=O)[N-]C(C)=CCN | 237.5 |
| CC(=O)[N]C=C(C)P(C)C | CC(=O)[N-]C=C(C)P(C)C | 242.2 |
| CC(=O)[N]C=C(C)C(F)F | CC(=O)[N-]C=C(C)C(F)F | 281.6 |